Calculated bond dissociation enthalpy by substituent (gas phase, 298.15 K, ±3 kJ/mol):

substituent: molecule; product; bond dissociation enthalpy (kJ/mol)
methoxycarbonyl: COC(=O)c1c[nH]c2cc([N+](=O)[O-])ccc12; COC(=O)c1c[nH]c2[c]c([N+](=O)[O-])ccc12 + [H]; 487
acetoxy: CC(=O)Oc1c[nH]c2cc([N+](=O)[O-])ccc12; CC(=O)Oc1c[nH]c2[c]c([N+](=O)[O-])ccc12 + [H]; 488
mercapto: O=[N+]([O-])c1ccc2c(S)c[nH]c2c1; O=[N+]([O-])c1[c]c2[nH]cc(S)c2cc1 + [H]; 487
nitro: O=[N+]([O-])c1ccc2c([N+](=O)[O-])c[nH]c2c1; O=[N+]([O-])c1[c]c2[nH]cc([N+](=O)[O-])c2cc1 + [H]; 489
hydroxy: O=[N+]([O-])c1ccc2c(O)c[nH]c2c1; O=[N+]([O-])c1[c]c2[nH]cc(O)c2cc1 + [H]; 487